# Effects of one substituent (calculated, gas phase, 298.15 K, machine-learned potential, ±2 kJ/mol)

## Bond dissociation enthalpy

substituent: molecule, product, bond dissociation enthalpy (kJ/mol)
trifluoromethyl: NC(C(=O)OCC(F)(F)F)c1ccccc1, N[CH]c1ccccc1 + O=[C]OCC(F)(F)F, 314.9
methylsulfonyl: CS(=O)(=O)COC(=O)C(N)c1ccccc1, CS(=O)(=O)CO[C]=O + N[CH]c1ccccc1, 318.4
dimethylamino: CN(C)COC(=O)C(N)c1ccccc1, CN(C)CO[C]=O + N[CH]c1ccccc1, 304.3
chloro: NC(C(=O)OCCl)c1ccccc1, N[CH]c1ccccc1 + O=[C]OCCl, 311.5
vinyl: C=CCOC(=O)C(N)c1ccccc1, C=CCO[C]=O + N[CH]c1ccccc1, 308.8

chloro: CCc1cccc(C(=O)NCCl)c1, CCc1[c]ccc(C(=O)NCCl)c1 + [H], 472.2
bromo: CCc1cccc(C(=O)NCBr)c1, CCc1[c]ccc(C(=O)NCBr)c1 + [H], 472.2
tert-butyl: CCc1cccc(C(=O)NCC(C)(C)C)c1, CCc1[c]ccc(C(=O)NCC(C)(C)C)c1 + [H], 471.6
ethynyl: C#CCNC(=O)c1cccc(CC)c1, C#CCNC(=O)c1cc[c]c(CC)c1 + [H], 471.7
nitro: CCc1cccc(C(=O)NC[N+](=O)[O-])c1, CCc1[c]ccc(C(=O)NC[N+](=O)[O-])c1 + [H], 472.2

## Proton affinity

substituent: molecule, product, proton affinity (kJ/mol)
vinyl: C=CN1CCC(NC(C)=O)CC1=O, C=CN1CCC(NC(C)=O)CC1=[OH+], 925.3
methoxy: CON1CCC(NC(C)=O)CC1=O, CON1CCC(NC(C)=O)CC1=[OH+], 945.9
acetoxy: CC(=O)NC1CCN(OC(C)=O)C(=O)C1, CC(=O)NC1CCN(OC(C)=O)C(=[OH+])C1, 903.5
fluoro: CC(=O)NC1CCN(F)C(=O)C1, CC(=O)NC1CCN(F)C(=[OH+])C1, 907.1
cyclopropyl: CC(=O)NC1CCN(C2CC2)C(=O)C1, CC(=O)NC1CCN(C2CC2)C(=[OH+])C1, 950.5